**Reaction thermochemistry (calculated, gas phase, 298.15 K, ±1.8 to 5 kJ/mol)**

reaction	heat of reaction (kJ/mol)
CC(=O)NCNCBr + ClCl ⇌ CC(=O)NCNC(Cl)Br + Cl	-100
CC(=O)NCNCBr + N ⇌ CC(=O)NCNCN + Br	34
CC(=O)NCNCBr + ClCl ⇌ CC(=O)NC(Cl)NCBr + Cl	-116
CC(=O)NCNCBr + C ⇌ CC + O=CNCNCBr	41
CC(=O)NCNCBr + Cl ⇌ CC(=O)NCNCCl + Br	12
CC(=O)NCNCBr + O ⇌ CC(=O)O + NCNCBr	28
NCNC(=O)c1cccc(CN)c1 + O[N+](=O)[O-] ⇌ NCNC(=O)c1cc(CN)cc([N+](=O)[O-])c1 + O	-126
NCNC(=O)c1cccc(CN)c1 + O ⇌ NCN + NCc1cccc(C(=O)O)c1	23
NCNC(=O)c1cccc(CN)c1 + ClCl ⇌ NCNC(=O)c1cc(Cl)cc(CN)c1 + Cl	-124
NCNC(=O)c1cccc(CN)c1 + ClCl ⇌ NCNC(=O)c1cccc(C(N)Cl)c1 + Cl	-142
NCNC(=O)c1cccc(CN)c1 + C ⇌ CN + Cc1cccc(C(=O)NCN)c1	17
NCNC(=O)c1cccc(CN)c1 + O[N+](=O)[O-] ⇌ NCNC(=O)c1ccc([N+](=O)[O-])c(CN)c1 + O	-119
NCNC(=O)c1cccc(CN)c1 + C ⇌ Cc1cccc(CN)c1 + NCNC=O	37
NCNC(=O)c1cccc(CN)c1 + ClCl ⇌ NCNC(=O)c1cccc(CN)c1Cl + Cl	-112
COC(Cl)CN ⇌ COC=CN + Cl	63
COC(Cl)CN + C ⇌ CN + COC(C)Cl	22
COC(Cl)CN + O ⇌ COC(O)CN + Cl	-3
COC(Cl)CN + ClCl ⇌ COC(Cl)C(N)Cl + Cl	-133
COC(Cl)CN + C ⇌ CCN + COCCl	38
COC(Cl)CN + ClCl ⇌ NCC(Cl)OCCl + Cl	-129
NC(=O)C=CC(C=O)C(=O)O + OO ⇌ NC(=O)C=CC(C(=O)O)C(=O)O + O	-365
NC(=O)C=CC(C=O)C(=O)O + O ⇌ NC(=O)C=CC(C(=O)O)C(O)O	-34
NC(=O)C=CC(C=O)C(=O)O + CN ⇌ CN=CC(C=CC(N)=O)C(=O)O + O	-25
NC(=O)C=CC(C=O)C(=O)O + O ⇌ N + O=CC(C=CC(=O)O)C(=O)O	16
NC(=O)C=CC(C=O)C(=O)O + O ⇌ NC(=O)CC(O)C(C=O)C(=O)O	-46
NC(=O)C=CC(C=O)C(=O)O + C#N ⇌ N#CC(O)C(C=CC(N)=O)C(=O)O	-73
NC(=O)C=CC(C=O)C(=O)O + Cl ⇌ NC(=O)CC(Cl)C(C=O)C(=O)O	-51
NC(=O)C=CC(C=O)C(=O)O + NO ⇌ NC(=O)C=CC(C=NO)C(=O)O + O	-38
C=Cc1cccc(NCS(C)(=O)=O)c1 + ClCl ⇌ C=Cc1cccc(NCS(C)(=O)=O)c1Cl + Cl	-119
C=Cc1cccc(NCS(C)(=O)=O)c1 + C ⇌ C=C + Cc1cccc(NCS(C)(=O)=O)c1	28
C=Cc1cccc(NCS(C)(=O)=O)c1 + [H][H] ⇌ CCc1cccc(NCS(C)(=O)=O)c1	-119
C=Cc1cccc(NCS(C)(=O)=O)c1 + ClCl ⇌ C=Cc1cccc(NCS(=O)(=O)CCl)c1 + Cl	-94
C=Cc1cccc(NCS(C)(=O)=O)c1 + O ⇌ CS(=O)(=O)CNc1cccc(CCO)c1	-29
C=Cc1cccc(NCS(C)(=O)=O)c1 + C=CC=C ⇌ CS(=O)(=O)CNc1cccc(C2CC=CCC2)c1	-158
C=Cc1cccc(NCS(C)(=O)=O)c1 + Br ⇌ CC(Br)c1cccc(NCS(C)(=O)=O)c1	-69
C=Cc1cccc(NCS(C)(=O)=O)c1 + Br ⇌ CS(=O)(=O)CNc1cccc(CCBr)c1	-67
CS(=O)(=O)CNC(=O)C[N+](=O)[O-] + ClCl ⇌ O=C(C[N+](=O)[O-])NCS(=O)(=O)CCl + Cl	-86
CS(=O)(=O)CNC(=O)C[N+](=O)[O-] + ClCl ⇌ CS(=O)(=O)CNC(=O)C(Cl)[N+](=O)[O-] + Cl	-96
CS(=O)(=O)CNC(=O)C[N+](=O)[O-] + 3 [H][H] ⇌ CS(=O)(=O)CNC(=O)CN + 2 O	-462
CS(=O)(=O)CNC(=O)C[N+](=O)[O-] + O ⇌ CS(=O)(=O)CN + O=C(O)C[N+](=O)[O-]	29
CS(=O)(=O)CNC(=O)C[N+](=O)[O-] + C ⇌ CC(=O)NCS(C)(=O)=O + C[N+](=O)[O-]	-6
CS(=O)(=O)CNC(=O)C[N+](=O)[O-] + C ⇌ CC[N+](=O)[O-] + CS(=O)(=O)CNC=O	14
COC1(C#Cc2cccc3ccncc23)CC2CCCCC2O1 + C ⇌ C#CC1(OC)CC2CCCCC2O1 + Cc1cccc2ccncc12	37
COC1(C#Cc2cccc3ccncc23)CC2CCCCC2O1 + [H][H] ⇌ COC1(C=Cc2cccc3ccncc23)CC2CCCCC2O1	-158
COC1(C#Cc2cccc3ccncc23)CC2CCCCC2O1 + ClCl ⇌ ClCOC1(C#Cc2cccc3ccncc23)CC2CCCCC2O1 + Cl	-122
COC1(C#Cc2cccc3ccncc23)CC2CCCCC2O1 + ClCl ⇌ COC1(C#Cc2cccc3ccncc23)CC2CCCCC2(Cl)O1 + Cl	-137
COC1(C#Cc2cccc3ccncc23)CC2CCCCC2O1 + ClCl ⇌ COC1(C#Cc2ccc(Cl)c3ccncc23)CC2CCCCC2O1 + Cl	-115
COC1(C#Cc2cccc3ccncc23)CC2CCCCC2O1 + O[N+](=O)[O-] ⇌ COC1(C#Cc2ccc([N+](=O)[O-])c3ccncc23)CC2CCCCC2O1 + O	-109
COC1(C#Cc2cccc3ccncc23)CC2CCCCC2O1 + C ⇌ C#Cc1cccc2ccncc12 + COC1(C)CC2CCCCC2O1	20
COC1(C#Cc2cccc3ccncc23)CC2CCCCC2O1 + O[N+](=O)[O-] ⇌ COC1(C#Cc2cccc3ccnc([N+](=O)[O-])c23)CC2CCCCC2O1 + O	-106
C[Si](C)(C)COO + ClCl ⇌ C[Si](C)(CCl)COO + Cl	-107
C[Si](C)(C)COO + CSC ⇌ C[Si](C)(C)CO + CS(C)=O	-181
C[Si](C)(C)COO + [H][H] ⇌ C[Si](C)(C)CO + O	-308
C[Si](C)(C)COO ⇌ C[Si](C)(C)C=O + O	-215
C[Si](C)(C)COO + ClCl ⇌ C[Si](C)(C)C(Cl)OO + Cl	-145